**Electron affinities of radicals, computed (gas phase, 298.15 K, ±0.6 kcal/mol)**

| radical | anion | electron affinity (kcal/mol) |
| --- | --- | --- |
| CN(C)[CH]C(=O)OCc1cccs1 | CN(C)[CH-]C(=O)OCc1cccs1 | 31.0 |
| COC(=O)[C](C)F | COC(=O)[C-](C)F | 31.6 |
| [CH2]C(=O)NCOCc1ccncc1 | [CH2-]C(=O)NCOCc1ccncc1 | 45.8 |
| COc1cc2ccc(C[O])cc2o1 | COc1cc2ccc(C[O-])cc2o1 | 49.5 |
| [CH2]C(=O)c1cccc2ccc(OC)cc12 | [CH2-]C(=O)c1cccc2ccc(OC)cc12 | 51.1 |
| [CH2]C(=O)NCNS(=O)(=O)c1cccc(C(C)C)c1 | [CH2-]C(=O)NCNS(=O)(=O)c1cccc(C(C)C)c1 | 53.6 |
| CC(=O)[N]COCc1ccncc1 | CC(=O)[N-]COCc1ccncc1 | 73.0 |
| CC(=O)[N]CNS(=O)(=O)c1cccc(C(C)C)c1 | CC(=O)[N-]CNS(=O)(=O)c1cccc(C(C)C)c1 | 79.9 |
| CC(=O)NC[N]S(=O)(=O)c1cccc(C(C)C)c1 | CC(=O)NC[N-]S(=O)(=O)c1cccc(C(C)C)c1 | 82.5 |